Calculated deprotonation enthalpies of CCCCC(C)S (isolated molecules, 298.15 K, from a machine-learned potential, ±1.8 kJ/mol):

ion formed	atom	deprotonation enthalpy (kJ/mol)
CCCCC(C)[S-]	S	1473